Distorted molecules: computed forces (eV/Å, ±0.009) and positions (Å); atoms in the order of the SMILES, hydrogens last

**CC(=O)O[C@H]1[C@H]2[C@H](C(=O)O)[C@@H]12**

Energy above the relaxed shape: 10.909 eV

atom  Fx (eV/Å)  Fy (eV/Å)  Fz (eV/Å)  x (Å)   y (Å)   z (Å)
C1    7.342      -1.310     -0.010     3.016   1.363   0.378
C2    -8.267     4.670      4.277      1.777   1.554   -0.241
O3    3.054      -3.476     -2.544     1.077   2.609   0.154
O4    5.793      0.984      1.331      0.984   0.555   -0.792
C5    0.691      -30.719    21.153     -0.274  1.015   -0.902
C6    0.466      3.154      3.218      -0.997  -0.501  -1.241
C7    -0.020     6.534      -5.429     -0.996  -1.070  0.273
C8    -11.903    -0.624     0.343      -2.024  -1.915  0.508
O9    8.189      -1.448     1.475      -3.466  -1.675  0.160
O10   -2.809     -3.294     -0.375     -1.753  -2.900  1.334
C11   -0.504     -2.777     2.147      -1.319  0.518   -0.058
H12   0.075      0.150      1.601      3.612   1.064   -0.578
H13   -2.394     -1.815     -1.355     3.650   2.290   0.831
H14   -1.474     1.330      -1.650     3.282   0.503   1.135
H15   -4.042     27.276     -22.987    -0.339  1.574   -1.382
H16   -1.952     -0.721     -1.531     -1.820  -0.551  -1.844
H17   3.782      -0.829     1.414      -0.106  -1.433  0.517
H18   3.049      3.136      -0.036     -2.610  -3.600  1.330
H19   0.924      -0.218     -1.044     -2.248  0.905   0.426

**C=C[C@H](N/C=C\CN)c1ccc(N)cc1**

Energy above the relaxed shape: 7.145 eV

atom  Fx (eV/Å)  Fy (eV/Å)  Fz (eV/Å)  x (Å)   y (Å)   z (Å)
C1    3.269      -4.501     3.447      0.867   -1.210  2.947
C2    -4.701     4.657      -9.151     0.366   -0.572  2.053
C3    8.002      -0.231     7.704      0.572   -0.790  0.460
N4    0.863      8.766      -3.523     1.337   0.271   0.094
C5    -2.486     -10.285    1.248      0.617   1.642   -0.135
C6    4.208      6.875      -0.177     1.187   2.728   0.001
C7    3.401      -0.572     0.447      2.648   3.042   0.087
N8    3.033      -4.444     -15.349    3.374   2.175   1.213
C9    -8.329     -4.722     0.261      -0.520  -0.975  -0.258
C10   -2.208     -1.422     -2.918     -0.601  -0.830  -1.599
C11   -2.411     -0.397     4.538      -1.636  -1.358  -2.413
C12   3.478      1.347      3.339      -2.884  -1.864  -1.831
N13   -2.232     0.309      -2.559     -3.963  -2.222  -2.539
C14   3.183      -0.570     1.572      -2.930  -1.930  -0.396
C15   -2.610     2.024      -7.557     -1.642  -1.705  0.487
H16   1.485      -2.024     -0.194     1.387   -2.046  2.656
H17   -0.376     0.812      3.950      0.728   -1.053  3.916
H18   -0.177     0.425      0.454      -0.278  0.284   2.150
H19   -1.771     -1.466     0.325      1.488   -1.454  0.360
H20   -0.961     -1.016     0.312      2.291   0.521   0.410
H21   0.760      0.663      -0.290     -0.469  1.441   -0.189
H22   -1.190     0.623      -0.113     0.699   3.651   -0.153
H23   -1.153     0.024      1.032      3.252   2.826   -0.862
H24   -0.625     -1.506     0.043      2.857   4.157   0.256
H25   2.752      0.675      0.027      4.318   2.308   1.221
H26   -7.328     5.067      14.082     2.983   2.447   1.876
H27   1.412      0.765      0.068      0.122   -0.403  -2.229
H28   0.416      0.503      -3.087     -1.706  -1.149  -3.399
H29   -0.114     -0.711     0.861      -4.009  -1.735  -3.451
H30   1.135      -0.030     -0.166     -4.890  -2.200  -2.087
H31   0.938      0.507      -0.285     -3.850  -2.359  0.074
H32   0.338      -0.144     1.661      -1.779  -1.810  1.509